Bond lengths and angles (computed, isolated molecules, atoms numbered as in the SMILES, hydrogens last)

C=C[C@@H]1CC[C@H](F)SC[C@H]1NO

bond	length (Å)
C1=C2	1.332
C2-C3	1.503
C3-C4	1.533
C4-C5	1.531
C5-C6	1.511
C6-F7	1.394
C6-S8	1.809
S8-C9	1.802
C9-C10	1.523
C10-N11	1.465
N11-O12	1.439
C10-C3	1.532
C1-H13	1.083
C1-H14	1.080
C2-H15	1.087
C3-H16	1.096
C4-H17	1.092
C4-H18	1.090
C5-H19	1.091
C5-H20	1.091
C6-H21	1.088
C9-H22	1.090
C9-H23	1.089
C10-H24	1.097
N11-H25	1.015
O12-H26	0.959

angle	value (degrees)
C1-C2-C3	125.0
C2-C3-C4	108.3
C2-C3-C10	109.7
C4-C3-C10	114.0
C3-C4-C5	116.4
C4-C5-C6	114.2
C5-C6-F7	108.2
C5-C6-S8	116.3
F7-C6-S8	107.6
C6-S8-C9	104.9
S8-C9-C10	117.0
C9-C10-N11	107.0
C9-C10-C3	114.3
N11-C10-C3	106.8

C=C[C@@H]1CC[C@@H](N(C)C)[C@@H]2CCCN[C@@H]21

bond	length (Å)
C1=C2	1.333
C2-C3	1.501
C3-C4	1.523
C4-C5	1.525
C5-C6	1.532
C6-N7	1.465
N7-C8	1.449
N7-C9	1.451
C6-C10	1.535
C10-C11	1.529
C11-C12	1.526
C12-C13	1.520
C13-N14	1.459
N14-C15	1.458
C15-C3	1.536
C15-C10	1.534
C1-H16	1.081
C1-H17	1.080
C2-H18	1.087
C3-H19	1.098
C4-H20	1.092
C4-H21	1.092
C5-H22	1.092
C5-H23	1.095
C6-H24	1.092
C8-H25	1.089
C8-H26	1.101
C8-H27	1.090
C9-H28	1.090
C9-H29	1.100
C9-H30	1.088
C10-H31	1.096
C11-H32	1.095
C11-H33	1.089
C12-H34	1.091
C12-H35	1.091
C13-H36	1.102
C13-H37	1.090
N14-H38	1.012
C15-H39	1.105

angle	value (degrees)
C1-C2-C3	126.3
C2-C3-C4	114.8
C2-C3-C15	110.0
C4-C3-C15	111.1
C3-C4-C5	110.3
C4-C5-C6	110.7
C5-C6-N7	115.2
C5-C6-C10	109.7
N7-C6-C10	111.4
C6-N7-C8	112.4
C6-N7-C9	114.4
C8-N7-C9	110.3
C6-C10-C11	113.2
C6-C10-C15	110.3

C=C[C@@H]1CC[C@@H](N(C)C[N+](=O)[O-])[C@H]1F

bond	length (Å)
C1=C2	1.332
C2-C3	1.500
C3-C4	1.537
C4-C5	1.527
C5-C6	1.527
C6-N7	1.455
N7-C8	1.457
N7-C9	1.416
C9-N10	1.532
N10=O11	1.222
N10-O12	1.225
C6-C13	1.529
C13-F14	1.398
C13-C3	1.541
C1-H15	1.081
C1-H16	1.080
C2-H17	1.085
C3-H18	1.094
C4-H19	1.091
C4-H20	1.088
C5-H21	1.092
C5-H22	1.088
C6-H23	1.103
C8-H24	1.088
C8-H25	1.086
C8-H26	1.098
C9-H27	1.083
C9-H28	1.085
C13-H29	1.088

angle	value (degrees)
C1-C2-C3	126.3
C2-C3-C4	116.5
C2-C3-C13	113.0
C4-C3-C13	105.6
C3-C4-C5	104.4
C4-C5-C6	101.5
C5-C6-N7	114.3
C5-C6-C13	103.1
N7-C6-C13	114.4
C6-N7-C8	112.7
C6-N7-C9	116.0
C8-N7-C9	113.2
N7-C9-N10	111.8
C9-N10-O11	117.6

C=C[C@@H]1CC[C@@H](N(C)c2ccnnn2)CN1C(F)F

bond	length (Å)
C1=C2	1.331
C2-C3	1.499
C3-C4	1.528
C4-C5	1.522
C5-C6	1.521
C6-N7	1.461
N7-C8	1.449
N7-C9	1.355
C9:C10	1.403
C10:C11	1.371
C11:N12	1.343
N12:N13	1.317
N13:N14	1.317
C6-C15	1.522
C15-N16	1.465
N16-C17	1.406
C17-F18	1.351
C17-F19	1.381
N16-C3	1.472
N14:C9	1.350
C1-H20	1.082
C1-H21	1.080
C2-H22	1.085
C3-H23	1.100
C4-H24	1.090
C4-H25	1.092
C5-H26	1.091
C5-H27	1.094
C6-H28	1.087
C8-H29	1.092
C8-H30	1.091
C8-H31	1.084
C10-H32	1.078
C11-H33	1.081
C15-H34	1.098
C15-H35	1.088
C17-H36	1.084

angle	value (degrees)
C1-C2-C3	123.9
C2-C3-C4	109.1
C2-C3-N16	111.2
C4-C3-N16	108.6
C3-C4-C5	112.3
C4-C5-C6	109.4
C5-C6-N7	112.4
C5-C6-C15	110.5
N7-C6-C15	110.6
C6-N7-C8	119.9
C6-N7-C9	121.5
C8-N7-C9	118.6
N7-C9-C10	122.6
N7-C9-N14	117.8

C=C[C@H]1CC[C@@H](N(C[C@@H](C)S)c2ccnc3nc(CC)oc23)CC1

bond	length (Å)
C1=C2	1.332
C2-C3	1.501
C3-C4	1.535
C4-C5	1.526
C5-C6	1.529
C6-N7	1.469
N7-C8	1.458
C8-C9	1.532
C9-C10	1.519
C9-S11	1.819
N7-C12	1.378
C12:C13	1.410
C13:C14	1.393
C14:N15	1.334
N15:C16	1.327
C16:N17	1.396
N17:C18	1.285
C18-C19	1.485
C19-C20	1.520
C18:O21	1.370
O21:C22	1.377
C6-C23	1.525
C23-C24	1.528
C24-C3	1.535
C22:C12	1.403
C22:C16	1.394
C1-H25	1.080
C1-H26	1.083
C2-H27	1.085
C3-H28	1.093
C4-H29	1.091
C4-H30	1.094
C5-H31	1.091
C5-H32	1.093
C6-H33	1.087
C8-H34	1.090
C8-H35	1.090
C9-H36	1.090
C10-H37	1.091
C10-H38	1.090
C10-H39	1.088
S11-H40	1.339
C13-H41	1.077
C14-H42	1.083
C19-H43	1.092
C19-H44	1.092
C20-H45	1.088
C20-H46	1.087
C20-H47	1.087
C23-H48	1.092
C23-H49	1.091
C24-H50	1.091
C24-H51	1.094

angle	value (degrees)
C1-C2-C3	124.0
C2-C3-C4	111.8
C2-C3-C24	111.8
C4-C3-C24	109.3
C3-C4-C5	112.3
C4-C5-C6	110.7
C5-C6-N7	112.3
C5-C6-C23	110.9
N7-C6-C23	112.6
C6-N7-C8	116.3
C6-N7-C12	119.0
C8-N7-C12	119.2
N7-C8-C9	114.1
C8-C9-C10	114.3

C=C[C@@H]1CC[C@@H](N)CC[C@@H]1OC(F)(F)F

bond	length (Å)
C1=C2	1.332
C2-C3	1.501
C3-C4	1.536
C4-C5	1.529
C5-C6	1.528
C6-N7	1.466
C6-C8	1.526
C8-C9	1.528
C9-C10	1.524
C10-O11	1.459
O11-C12	1.331
C12-F13	1.342
C12-F14	1.324
C12-F15	1.339
C10-C3	1.527
C1-H16	1.080
C1-H17	1.083
C2-H18	1.084
C3-H19	1.095
C4-H20	1.090
C4-H21	1.093
C5-H22	1.092
C5-H23	1.094
C6-H24	1.098
N7-H25	1.013
N7-H26	1.012
C8-H27	1.090
C8-H28	1.092
C9-H29	1.089
C9-H30	1.092
C10-H31	1.091

angle	value (degrees)
C1-C2-C3	123.9
C2-C3-C4	110.9
C2-C3-C10	110.5
C4-C3-C10	114.3
C3-C4-C5	113.1
C4-C5-C6	116.1
C5-C6-N7	107.5
C5-C6-C8	114.5
N7-C6-C8	108.6
C6-C8-C9	115.2
C8-C9-C10	114.0
C9-C10-O11	108.9
C9-C10-C3	115.9
O11-C10-C3	106.9